Electron affinities of radicals (computed, gas phase, 298.15 K, ±0.02 eV):

radical: anion, electron affinity (eV)
C=CC=CC[NH]: C=CC=CC[NH-], 1.054
[NH]CNC(=O)CC(N)=O: [NH-]CNC(=O)CC(N)=O, 1.744
N#C[CH]c1cccs1: N#C[CH-]c1cccs1, 1.891
NCCC=CC[S]: NCCC=CC[S-], 2.276
NCNC(=O)[CH]C(N)=O: NCNC(=O)[CH-]C(N)=O, 2.603
O=C([N]Br)NCO: O=C([N-]Br)NCO, 3.144
O=C([N]CO)NBr: O=C([N-]CO)NBr, 3.274
NC[N]C(=O)CC(N)=O: NC[N-]C(=O)CC(N)=O, 3.420
[NH]C(=O)CC(=O)NCN: [NH-]C(=O)CC(=O)NCN, 3.582